Computed isomers (isolated molecules, 298.15 K):

C10H21NOSi (±1 kJ/mol):

isomer,relative enthalpy (kJ/mol)
CC(=O)C/C=C\N(C)C[Si](C)(C)C,12
CC(=O)C/C=C/N(C)C[Si](C)(C)C,0

C12H12O2 (±3 kJ/mol):

isomer,relative enthalpy (kJ/mol)
C#CCC(=O)Cc1ccc(OC)cc1,42
CC#CC(=O)Cc1ccc(OC)cc1,35
C#C[C@@H](O)C(=O)CCc1ccccc1,14
C#C[C@@H](O)C(=O)Cc1ccc(C)cc1,7
C#CCCC(=O)[C@@H](O)c1ccccc1,0

C8H10O2 (±0.8 kJ/mol):

isomer,relative enthalpy (kJ/mol)
CC#CC(=O)/C=C\[C@@H](C)O,5
CC#CC(=O)/C=C/[C@@H](C)O,0